# Bond strengths, calculated (gas phase, 298.15 K, machine-learned potential, ±0.5 kcal/mol)

## CCC(=O)CCO

| bond | radicals formed | bond dissociation enthalpy (kcal/mol) |
| --- | --- | --- |
| C-C | [CH2]C(=O)CC + [CH2]O | 83.4 |
| C-C | [CH3] + [CH2]C(=O)CCO | 84.6 |
| C-C | [CH2]C + O=[C]CCO | 85.0 |
| C-C | CC[C]=O + [CH2]CO | 86.3 |
| C-H | C[CH]C(=O)CCO + [H] | 91.2 |
| C-H | CCC(=O)[CH]CO + [H] | 94.1 |
| C-H | CCC(=O)C[CH]O + [H] | 95.7 |
| C-O | [CH2]CC(=O)CC + [OH] | 96.4 |
| C-H | [CH2]CC(=O)CCO + [H] | 101.8 |
| O-H | CCC(=O)CC[O] + [H] | 107.7 |

## CS(=O)(=O)c1ccnc(S(C)(=O)=O)c1

| bond | radicals formed | bond dissociation enthalpy (kcal/mol) |
| --- | --- | --- |
| C-S | [CH3] + CS(=O)(=O)c1cc([S](=O)=O)ccn1 | 72.9 |
| C-S | CS(=O)(=O)c1ccnc([S](=O)=O)c1 + [CH3] | 73.6 |
| C-S | CS(=O)(=O)c1c[c]ncc1 + C[S](=O)=O | 75.6 |
| C-S | C[S](=O)=O + CS(=O)(=O)c1c[c]ccn1 | 79.2 |
| C-H | [CH2]S(=O)(=O)c1ccnc(S(C)(=O)=O)c1 + [H] | 104.6 |
| C-H | [CH2]S(=O)(=O)c1cc(S(C)(=O)=O)ccn1 + [H] | 104.9 |
| C-H | CS(=O)(=O)c1c[c]nc(S(C)(=O)=O)c1 + [H] | 109.2 |
| C-H | CS(=O)(=O)c1[c]cnc(S(C)(=O)=O)c1 + [H] | 115.8 |
| C-H | CS(=O)(=O)c1[c]c(S(C)(=O)=O)ncc1 + [H] | 116.9 |

## C=CCSC=CC(=O)OC

| bond | radicals formed | bond dissociation enthalpy (kcal/mol) |
| --- | --- | --- |
| C-S | [CH2]C=C + COC(=O)C=C[S] | 56.7 |
| C-H | C=C[CH]SC=CC(=O)OC + [H] | 82.9 |
| C-O | C=CCSC=CC([O])=O + [CH3] | 87.5 |
| C-S | C=CC[S] + [CH]=CC(=O)OC | 90.0 |
| C-C | [CH]=C + [CH2]SC=CC(=O)OC | 94.6 |
| C-H | [CH2]OC(=O)C=CSCC=C + [H] | 98.8 |
| C-O | C=CCSC=C[C]=O + C[O] | 99.4 |
| C-H | C=CCS[C]=CC(=O)OC + [H] | 105.6 |
| C-C | [CH]=CSCC=C + CO[C]=O | 107.4 |
| C-H | C=[C]CSC=CC(=O)OC + [H] | 107.8 |
| C-H | [CH]=CCSC=CC(=O)OC + [H] | 111.6 |
| C-H | C=CCSC=[C]C(=O)OC + [H] | 112.8 |

## CCc1cc(Br)cc(C=O)c1

| bond | radicals formed | bond dissociation enthalpy (kcal/mol) |
| --- | --- | --- |
| C-C | [CH3] + [CH2]c1cc(Br)cc(C=O)c1 | 78.2 |
| C-Br | CCc1c[c]cc(C=O)c1 + [Br] | 81.8 |
| C-H | C[CH]c1cc(Br)cc(C=O)c1 + [H] | 87.7 |
| C-H | CCc1cc(Br)cc([C]=O)c1 + [H] | 91.2 |
| C-C | CCc1c[c]cc(Br)c1 + [CH]=O | 98.6 |
| C-H | [CH2]Cc1cc(Br)cc(C=O)c1 + [H] | 101.8 |
| C-C | [CH2]C + O=Cc1c[c]cc(Br)c1 | 103.1 |
| C-H | CCc1[c]c(Br)cc(C=O)c1 + [H] | 114.0 |
| C-H | CCc1[c]c(C=O)cc(Br)c1 + [H] | 114.0 |
| C-H | CCc1cc(Br)[c]c(C=O)c1 + [H] | 115.0 |

## NCC(=O)SCC1CC1

| bond | radicals formed | bond dissociation enthalpy (kcal/mol) |
| --- | --- | --- |
| C-S | NCC(=O)[S] + [CH2]C1CC1 | 74.1 |
| C-S | NC[C]=O + [S]CC1CC1 | 75.5 |
| C-C | [CH2]N + O=[C]SCC1CC1 | 75.8 |
| C-H | N[CH]C(=O)SCC1CC1 + [H] | 78.3 |
| C-N | [NH2] + [CH2]C(=O)SCC1CC1 | 81.1 |
| C-C | [CH2]SC(=O)CN + [CH]1CC1 | 93.5 |
| C-H | NCC(=O)S[CH]C1CC1 + [H] | 93.7 |
| N-H | [NH]CC(=O)SCC1CC1 + [H] | 100.7 |
| C-H | NCC(=O)SC[C]1CC1 + [H] | 107.0 |
| C-H | NCC(=O)SCC1[CH]C1 + [H] | 109.0 |

## CCC1=CC(S)C1

| bond | radicals formed | bond dissociation enthalpy (kcal/mol) |
| --- | --- | --- |
| C-S | CCC1=C[CH]C1 + [SH] | 67.6 |
| C-C | [CH3] + [CH2]C1=CC(S)C1 | 74.9 |
| C-H | C[CH]C1=CC(S)C1 + [H] | 84.1 |
| S-H | CCC1=CC([S])C1 + [H] | 87.1 |
| C-H | CCC1=C[C](S)C1 + [H] | 88.3 |
| C-H | CCC1=CC(S)[CH]1 + [H] | 91.4 |
| C-H | [CH2]CC1=CC(S)C1 + [H] | 102.2 |
| C-C | [CH2]C + SC1C=[C]C1 | 104.0 |
| C-H | CCC1=[C]C(S)C1 + [H] | 112.7 |

## NC1CCC(Cl)C(S)C1

| bond | radicals formed | bond dissociation enthalpy (kcal/mol) |
| --- | --- | --- |
| C-S | NC1C[CH]C(Cl)CC1 + [SH] | 73.4 |
| C-Cl | NC1CC[CH]C(S)C1 + [Cl] | 85.4 |
| C-N | [NH2] + SC1C[CH]CCC1Cl | 86.5 |
| S-H | NC1CCC(Cl)C([S])C1 + [H] | 87.6 |
| C-H | N[C]1CCC(Cl)C(S)C1 + [H] | 91.1 |
| C-H | NC1CCC(Cl)[C](S)C1 + [H] | 91.8 |
| C-H | NC1CC[C](Cl)C(S)C1 + [H] | 95.5 |
| C-H | NC1[CH]C(S)C(Cl)CC1 + [H] | 99.9 |
| C-H | NC1[CH]CC(Cl)C(S)C1 + [H] | 100.0 |
| C-H | NC1C[CH]C(Cl)C(S)C1 + [H] | 100.1 |
| N-H | [NH]C1CCC(Cl)C(S)C1 + [H] | 101.2 |

## CC#CC=CC1CC1Br

| bond | radicals formed | bond dissociation enthalpy (kcal/mol) |
| --- | --- | --- |
| C-Br | CC#CC=CC1[CH]C1 + [Br] | 77.7 |
| C-H | [CH2]C#CC=CC1CC1Br + [H] | 87.8 |
| C-H | CC#CC=C[C]1CC1Br + [H] | 90.4 |
| C-H | CC#C[C]=CC1CC1Br + [H] | 100.8 |
| C-H | CC#CC=CC1C[C]1Br + [H] | 103.5 |
| C-H | CC#CC=CC1[CH]C1Br + [H] | 106.3 |
| C-H | CC#CC=[C]C1CC1Br + [H] | 109.2 |
| C-C | [CH]=CC#CC + BrC1[CH]C1 | 111.6 |
| C-C | [CH3] + [C]#CC=CC1CC1Br | 122.7 |
| C-C | [C]#CC + [CH]=CC1CC1Br | 138.3 |